**Reaction thermochemistry (computed, gas phase, 298.15 K, ±0.03 eV)**

reaction	ΔH (eV)	ΔG (eV)	log10 K
N#CC(N)C[SiH3] + ClCl → N#CC(N)(Cl)C[SiH3] + Cl	-1.301	-1.249	21.1
CC(=O)CCSSCCCl + ClCl → CC(=O)CCSSC(Cl)CCl + Cl	-1.123	-1.095	18.5